Bonds broken and formed, calculated (gas phase, 298.15 K, bond dissociation enthalpies in kcal/mol, from a machine-learned potential, ±0.6 kcal/mol)

CC(=O)Cc1ccc([N+](=O)[O-])cc1 + ClCl → CCl + O=C(Cl)Cc1ccc([N+](=O)[O-])cc1
Broken: C-C in CC(=O)Cc1ccc([N+](=O)[O-])cc1 85.0, Cl-Cl in ClCl 57.8
Formed: C-Cl in CCl 83.6, C-Cl in O=C(Cl)Cc1ccc([N+](=O)[O-])cc1 83.6
ΔH = 142.8 - 167.2 = -24.4 kcal/mol

NCCNS(=O)(=O)c1cccc([N+](=O)[O-])c1 + ClCl → NCCNS(=O)(=O)c1cc(Cl)cc([N+](=O)[O-])c1 + Cl
Broken: C-H in NCCNS(=O)(=O)c1cccc([N+](=O)[O-])c1 113.7, Cl-Cl in ClCl 57.8
Formed: C-Cl in NCCNS(=O)(=O)c1cc(Cl)cc([N+](=O)[O-])c1 95.9, H-Cl in Cl 103.0
ΔH = 171.5 - 198.9 = -27.4 kcal/mol

CC(=O)NCCc1cccc(C#N)c1 + ClCl → CC(=O)NC(Cl)Cc1cccc(C#N)c1 + Cl
Broken: C-H in CC(=O)NCCc1cccc(C#N)c1 95.6, Cl-Cl in ClCl 57.8
Formed: C-Cl in CC(=O)NC(Cl)Cc1cccc(C#N)c1 79.9, H-Cl in Cl 103.0
ΔH = 153.4 - 182.9 = -29.5 kcal/mol

COC(=O)Cc1ccncc1 + O → O=C(O)Cc1ccncc1 + CO
Broken: C-O in COC(=O)Cc1ccncc1 100.3, O-H in O 118.6
Formed: C-O in O=C(O)Cc1ccncc1 108.9, O-H in CO 104.7
ΔH = 218.9 - 213.6 = 5.3 kcal/mol